Calculated bond dissociation enthalpy by substituent (gas phase, 298.15 K, ±2 kJ/mol)

substituent	molecule	product	bond dissociation enthalpy (kJ/mol)
carbamoyl	COCCc1cccc(C(N)=O)c1	COCCc1[c]c(C(N)=O)ccc1 + [H]	465
tert-butyl	COCCc1cccc(C(C)(C)C)c1	COCCc1[c]c(C(C)(C)C)ccc1 + [H]	465
isopropyl	COCCc1cccc(C(C)C)c1	COCCc1[c]c(C(C)C)ccc1 + [H]	468
vinyl	C=Cc1cccc(CCOC)c1	C=Cc1[c]c(CCOC)ccc1 + [H]	469
aminomethyl	COCCc1cccc(CN)c1	COCCc1[c]c(CN)ccc1 + [H]	470
ethyl	CCc1cccc(CCOC)c1	CCc1[c]c(CCOC)ccc1 + [H]	470
2-thienyl	COCCc1cccc(-c2cccs2)c1	COCCc1[c]c(-c2cccs2)ccc1 + [H]	471
amino	COCCc1cccc(N)c1	COCCc1[c]c(N)ccc1 + [H]	474
formyl	COCCc1cccc(C=O)c1	COCCc1[c]c(C=O)ccc1 + [H]	474
methoxycarbonyl	COCCc1cccc(C(=O)OC)c1	COCCc1[c]c(C(=O)OC)ccc1 + [H]	475
bromo	COCCc1cccc(Br)c1	COCCc1[c]c(Br)ccc1 + [H]	476
ethynyl	C#Cc1cccc(CCOC)c1	C#Cc1[c]c(CCOC)ccc1 + [H]	476

substituent	molecule	product	bond dissociation enthalpy (kJ/mol)
hydroxymethyl	COC(=O)c1cccc(NCCO)c1	COC(=O)c1c[c]ccc1 + [NH]CCO	420
amino	COC(=O)c1cccc(NCN)c1	COC(=O)c1c[c]ccc1 + [NH]CN	422
H	CNc1cccc(C(=O)OC)c1	C[NH] + COC(=O)c1c[c]ccc1	423
trifluoromethyl	COC(=O)c1cccc(NCC(F)(F)F)c1	COC(=O)c1c[c]ccc1 + [NH]CC(F)(F)F	423
vinyl	C=CCNc1cccc(C(=O)OC)c1	C=CC[NH] + COC(=O)c1c[c]ccc1	425
hydroxy	COC(=O)c1cccc(NCO)c1	COC(=O)c1c[c]ccc1 + [NH]CO	425
cyclopropyl	COC(=O)c1cccc(NCC2CC2)c1	COC(=O)c1c[c]ccc1 + [NH]CC1CC1	425
methoxycarbonyl	COC(=O)CNc1cccc(C(=O)OC)c1	COC(=O)C[NH] + COC(=O)c1c[c]ccc1	425
methoxy	COCNc1cccc(C(=O)OC)c1	COC[NH] + COC(=O)c1c[c]ccc1	427
formyl	COC(=O)c1cccc(NCC=O)c1	COC(=O)c1c[c]ccc1 + [NH]CC=O	427
bromo	COC(=O)c1cccc(NCBr)c1	COC(=O)c1c[c]ccc1 + [NH]CBr	435
acetoxy	COC(=O)c1cccc(NCOC(C)=O)c1	COC(=O)c1c[c]ccc1 + CC(=O)OC[NH]	438

substituent	molecule	product	bond dissociation enthalpy (kJ/mol)
dimethylamino	C#CC(C)CN(C)C	C#CC([CH2])CN(C)C + [H]	429
amino	C#CC(C)CN	C#CC([CH2])CN + [H]	429
acetamido	C#CC(C)CNC(C)=O	C#CC([CH2])CNC(C)=O + [H]	429
benzyl	C#CC(C)CCc1ccccc1	C#CC([CH2])CCc1ccccc1 + [H]	429
tert-butyl	C#CC(C)CC(C)(C)C	C#CC([CH2])CC(C)(C)C + [H]	429
carbamoyl	C#CC(C)CC(N)=O	C#CC([CH2])CC(N)=O + [H]	430
isopropyl	C#CC(C)CC(C)C	C#CC([CH2])CC(C)C + [H]	430
mercapto	C#CC(C)CS	C#CC([CH2])CS + [H]	430
methoxy	C#CC(C)COC	C#CC([CH2])COC + [H]	430
vinyl	C#CC(C)CC=C	C#CC([CH2])CC=C + [H]	430
fluoro	C#CC(C)CF	C#CC([CH2])CF + [H]	431
nitro	C#CC(C)C[N+](=O)[O-]	C#CC([CH2])C[N+](=O)[O-] + [H]	432